Relaxed molecules, computed positions (bohr). Atoms in the order of the SMILES, hydrogens last

30
C11H17NSi
C -3.354 0.030 -0.024
N -2.133 2.417 0.515
C -1.434 3.998 -1.396
C -1.585 3.676 -3.933
Si -2.349 0.955 -5.976
C -1.028 2.825 2.986
C 1.777 2.111 3.166
C 2.258 -0.569 2.364
C 3.009 -1.108 -0.102
C 3.302 -3.594 -0.906
C 2.851 -5.577 0.758
C 2.117 -5.059 3.229
C 1.824 -2.572 4.022
H -2.067 -1.391 -0.787
H -4.886 0.349 -1.363
H -4.163 -0.707 1.716
H -0.699 5.776 -0.680
H -1.026 5.349 -4.975
H -1.758 1.723 -8.594
H -5.031 0.167 -5.924
H -0.826 -1.318 -5.394
H -1.245 4.817 3.484
H -2.115 1.724 4.349
H 2.400 2.410 5.111
H 2.860 3.393 1.967
H 3.328 0.431 -1.413
H 3.867 -3.979 -2.831
H 3.077 -7.509 0.138
H 1.778 -6.591 4.539
H 1.254 -2.181 5.948

Bonds of each atom but hydrogen, with their lengths:
C1: N2 2.735, H14 2.063, H15 2.060, H16 2.056
N2: C1 2.735, C3 2.577, C6 2.737
C3: N2 2.577, C4 2.562, H17 2.053
C4: C3 2.562, Si5 3.487, H18 2.049
Si5: C4 3.487, H19 2.792, H20 2.796, H21 2.797
C6: N2 2.737, C7 2.900, H22 2.065, H23 2.062
C7: C6 2.900, C8 2.838, H24 2.064, H25 2.063
C8: C7 2.838, C9 2.634, C13 2.636
C9: C8 2.634, C10 2.629, H26 2.047
C10: C9 2.629, C11 2.628, H27 2.043
C11: C10 2.628, C12 2.629, H28 2.042
C12: C11 2.629, C13 2.627, H29 2.044
C13: C8 2.636, C12 2.627, H30 2.046

Double bond: C3=C4
Aromatic bonds: C8:C9, C8:C13, C9:C10, C10:C11, C11:C12, C12:C13

SMILES: CN(/C=C\[SiH3])CCc1ccccc1

---

12
C5H3ClO3
O -0.037 0.708 5.023
C 1.021 1.098 3.044
O 3.162 2.442 2.820
C 0.091 0.152 0.625
C -2.012 -1.230 0.092
C -1.999 -1.638 -2.567
C 0.123 -0.463 -3.415
Cl 1.344 -0.169 -6.354
O 1.426 0.638 -1.532
H 3.601 2.967 4.511
H -3.379 -1.860 1.456
H -3.346 -2.645 -3.701

Bonds of each atom but hydrogen, with their lengths:
O1: C2 2.278
C2: O1 2.278, O3 2.538, C4 2.759
O3: C2 2.538, H10 1.824
C4: C2 2.759, C5 2.572, O9 2.583
C5: C4 2.572, C6 2.690, H11 2.031
C6: C5 2.690, C7 2.570, H12 2.028
C7: C6 2.570, Cl8 3.196, O9 2.541
Cl8: C7 3.196
O9: C4 2.583, C7 2.541

Double bond: O1=C2
Aromatic bonds: C4:C5, C4:O9, C5:C6, C6:C7, C7:O9

SMILES: O=C(O)c1ccc(Cl)o1